A relaxed molecule: computed positions (bohr); atoms in the order of the SMILES, hydrogens last

**C=C(CCO)CO/C=C/c1ccc(C)cc1**

Positions:
C1 0.068 -9.102 1.311
C2 -0.606 -6.875 2.275
C3 -1.839 -6.614 4.819
C4 -4.228 -5.012 4.764
O5 -5.997 -5.831 2.921
C6 -0.225 -4.496 0.797
O7 1.018 -2.712 2.385
C8 1.361 -0.377 1.398
C9 0.709 0.427 -0.914
C10 1.142 3.014 -1.811
C11 1.223 3.484 -4.405
C12 1.656 5.903 -5.339
C13 2.018 7.939 -3.716
C14 2.507 10.556 -4.705
C15 1.910 7.478 -1.119
C16 1.468 5.073 -0.181
H17 -0.290 -10.844 2.317
H18 0.997 -9.237 -0.504
H19 -2.268 -8.493 5.559
H20 -0.519 -5.726 6.134
H21 -3.770 -3.071 4.263
H22 -5.083 -4.985 6.645
H23 -6.331 -7.591 3.195
H24 -2.052 -3.721 0.211
H25 0.912 -4.851 -0.888
H26 2.292 0.837 2.751
H27 -0.131 -0.865 -2.255
H28 0.954 1.931 -5.709
H29 1.709 6.205 -7.360
H30 4.413 11.179 -4.225
H31 1.189 11.913 -3.892
H32 2.315 10.621 -6.751
H33 2.146 9.037 0.186
H34 1.331 4.804 1.842